**Heats of reaction (calculated, gas phase, 298.15 K, machine-learned potential, ±0.7 kcal/mol)**

{"reaction": "O=NOC=CCS + BrBr = O=NOC(Br)C(Br)CS", "type": "addition of bromine to the C=C bond", "heat_of_reaction_kcal_per_mol": -26.1}
{"reaction": "O=NOC=CCS + Cl = O=NOC(Cl)CCS", "type": "addition of hydrogen chloride to the C=C bond", "heat_of_reaction_kcal_per_mol": -15.4}
{"reaction": "COc1cc(C)co1 + O[N+](=O)[O-] = COc1occ(C)c1[N+](=O)[O-] + O", "type": "nitration of the aromatic ring with nitric acid", "heat_of_reaction_kcal_per_mol": -27.1}
{"reaction": "O=C(O)C=Cc1ccncc1 + CO = COC(=O)C=Cc1ccncc1 + O", "type": "esterification with methanol", "heat_of_reaction_kcal_per_mol": -5.2}
{"reaction": "O=C(O)C=Cc1ccncc1 + BrBr = O=C(O)C(Br)C(Br)c1ccncc1", "type": "addition of bromine to the C=C bond", "heat_of_reaction_kcal_per_mol": -20.0}
{"reaction": "O=C(OCC(F)(F)F)c1cccc(F)c1 + O[N+](=O)[O-] = O=C(OCC(F)(F)F)c1ccc([N+](=O)[O-])c(F)c1 + O", "type": "nitration of the aromatic ring with nitric acid", "heat_of_reaction_kcal_per_mol": -21.5}
{"reaction": "O=C(OCC(F)(F)F)c1cccc(F)c1 + O = O=C(O)c1cccc(F)c1 + OCC(F)(F)F", "type": "hydrolysis of the C(=O)-O bond", "heat_of_reaction_kcal_per_mol": 1.9}
{"reaction": "CCCC(=O)C(=O)COc1ccccc1 + NO = CCCC(=O)C(COc1ccccc1)=NO + O", "type": "oxime formation", "heat_of_reaction_kcal_per_mol": -13.4}
{"reaction": "CCCC(=O)C(=O)COc1ccccc1 + CO = CCCC(=O)C(O)(COc1ccccc1)OC", "type": "addition of methanol to the carbonyl group", "heat_of_reaction_kcal_per_mol": -16.1}
{"reaction": "CC(=O)C=C(O)c1ccncc1 + CN = CN=C(C)C=C(O)c1ccncc1 + O", "type": "imine formation with methylamine", "heat_of_reaction_kcal_per_mol": -1.9}
{"reaction": "CC(=O)C=C(O)c1ccncc1 + [H][H] = CC(O)C=C(O)c1ccncc1", "type": "hydrogenation of the C=O bond", "heat_of_reaction_kcal_per_mol": -4.3}
{"reaction": "CCc1cc2cccc(CC)c2[nH]1 + ClCl = CCc1cccc2cc(C(C)Cl)[nH]c12 + Cl", "type": "chlorination of a saturated carbon", "heat_of_reaction_kcal_per_mol": -30.8}
{"reaction": "CCc1cc2cccc(CC)c2[nH]1 + C = CC + CCc1cccc2cc(C)[nH]c12", "type": "exchange of groups with methane", "heat_of_reaction_kcal_per_mol": 2.4}
{"reaction": "O=[N+]([O-])c1ccc(CC(=S)CCl)cc1 + C = CC(=S)CCl + Cc1ccc([N+](=O)[O-])cc1", "type": "exchange of groups with methane", "heat_of_reaction_kcal_per_mol": 2.1}
{"reaction": "O=[N+]([O-])c1ccc(CC(=S)CCl)cc1 + ClCl = O=[N+]([O-])c1ccc(C(Cl)C(=S)CCl)cc1 + Cl", "type": "chlorination of a saturated carbon", "heat_of_reaction_kcal_per_mol": -24.9}
{"reaction": "C#CC1CC(=O)N(C(=O)O)C1 + CN = C#CC1CC(=O)N(C(=O)NC)C1 + O", "type": "condensation of the acid with methylamine", "heat_of_reaction_kcal_per_mol": -8.7}
{"reaction": "C#CC1CC(=O)N(C(=O)O)C1 + ClCl = C#CC1CN(C(=O)O)C(=O)C1Cl + Cl", "type": "chlorination of a saturated carbon", "heat_of_reaction_kcal_per_mol": -25.0}
{"reaction": "C=COC(C=C)OC + [H][H] = C=CC(OC)OCC", "type": "hydrogenation of the C=C bond", "heat_of_reaction_kcal_per_mol": -28.2}
{"reaction": "C=COC(C=C)OC + Br = C=CC(OC)OCCBr", "type": "addition of hydrogen bromide to the C=C bond", "heat_of_reaction_kcal_per_mol": -14.2}
{"reaction": "CC(=O)C1CCSC(O)(S)O1 + ClCl = O=C(CCl)C1CCSC(O)(S)O1 + Cl", "type": "chlorination of a saturated carbon", "heat_of_reaction_kcal_per_mol": -24.2}
{"reaction": "CC(=O)C1CCSC(O)(S)O1 + CO = COC(C)(O)C1CCSC(O)(S)O1", "type": "addition of methanol to the carbonyl group", "heat_of_reaction_kcal_per_mol": -8.7}